# Reaction enthalpies from bond strengths, computed (gas phase, 298.15 K, bond dissociation enthalpies in kcal/mol, machine-learned potential, ±0.5 kcal/mol)

C#Cc1cc(S)no1 + water, O → C#Cc1cc(O)no1 + hydrogen sulfide, S: ΔH 2.3 kcal/mol
  broken: C-S in C#Cc1cc(S)no1 91.9, O-H in water, O 118.6
  formed: C-O in C#Cc1cc(O)no1 117.3, S-H in hydrogen sulfide, S 90.9

C=Cc1cc(C#N)on1 + hydrogen bromide, Br → C=Cc1cc(Br)on1 + hydrogen cyanide, C#N: ΔH 10.7 kcal/mol
  broken: C-C in C=Cc1cc(C#N)on1 134.2, Br-H in hydrogen bromide, Br 87.2
  formed: C-Br in C=Cc1cc(Br)on1 84.4, C-H in hydrogen cyanide, C#N 126.3

C=Cc1cc(CC)no1 + hydrogen bromide, Br → C=CBr + CCc1ccon1: ΔH 13.2 kcal/mol
  broken: C-C in C=Cc1cc(CC)no1 123.9, Br-H in hydrogen bromide, Br 87.2
  formed: C-Br in C=CBr 79.8, C-H in CCc1ccon1 118.1